# Bonds broken and formed, calculated (isolated molecules, 298.15 K, bond dissociation enthalpies in kJ/mol, ±2 kJ/mol)

ClC1CCCC(Br)O1 + chlorine (ClCl) → hydrogen chloride (Cl) + ClC1(Cl)CCCC(Br)O1
Broken: H-C in ClC1CCCC(Br)O1 400.3, Cl-Cl in chlorine (ClCl) 242.0
Formed: H-Cl in hydrogen chloride (Cl) 431.1, C-Cl in ClC1(Cl)CCCC(Br)O1 316.7
ΔH = 642.3 - 747.8 = -105.5 kJ/mol

NC1COC(C2CC2)C1 + chlorine (ClCl) → ClC1COC(C2CC2)C1 + NCl
Broken: C-N in NC1COC(C2CC2)C1 354.5, Cl-Cl in chlorine (ClCl) 242.0
Formed: C-Cl in ClC1COC(C2CC2)C1 348.0, N-Cl in NCl 256.4
ΔH = 596.5 - 604.4 = -7.9 kJ/mol

NC(F)C(=O)OCO + chloromethane (CCl) → CC(=O)OCO + NC(F)Cl
Broken: C-C in NC(F)C(=O)OCO 378.3, C-Cl in chloromethane (CCl) 349.7
Formed: C-C in CC(=O)OCO 399.4, C-Cl in NC(F)Cl 351.8
ΔH = 728.0 - 751.2 = -23.2 kJ/mol

O=C(O)C(N[N+](=O)[O-])Oc1ccccc1 + chlorine (ClCl) → O=C(O)C(N[N+](=O)[O-])Oc1cccc(Cl)c1 + hydrogen chloride (Cl)
Broken: C-H in O=C(O)C(N[N+](=O)[O-])Oc1ccccc1 472.3, Cl-Cl in chlorine (ClCl) 242.0
Formed: C-Cl in O=C(O)C(N[N+](=O)[O-])Oc1cccc(Cl)c1 403.6, H-Cl in hydrogen chloride (Cl) 431.1
ΔH = 714.3 - 834.7 = -120.4 kJ/mol